## Electron affinities of radicals (calculated, isolated molecules, 298.15 K, ±2 kJ/mol)

radical,anion,electron affinity (kJ/mol)
O=C[CH]NS(=O)(=O)CBr,O=C[CH-]NS(=O)(=O)CBr,236.6
O=CC[N]S(=O)(=O)CBr,O=CC[N-]S(=O)(=O)CBr,362.0
O=CCNS(=O)(=O)[CH]Br,O=CCNS(=O)(=O)[CH-]Br,252.7